# Calculated conformers (gas phase, atoms numbered as in the SMILES, hydrogens last, ±0.1 kcal/mol)

## CS(=O)(=O)CCCCCC(N)=O

conformer: shape | energy above the lowest (kcal/mol)
- 1: C1-S2-C5-C6 -163°; S2-C5-C6-C7 168°; C5-C6-C7-C8 -62°; C6-C7-C8-C9 -56°; C7-C8-C9-C10 82° | 0.00
- 2: C1-S2-C5-C6 66°; S2-C5-C6-C7 119°; C5-C6-C7-C8 -66°; C6-C7-C8-C9 -69°; C7-C8-C9-C10 176°; hydrogen bond N11-H···O4 2.09 Å | 1.32
- 3: C1-S2-C5-C6 75°; S2-C5-C6-C7 86°; C5-C6-C7-C8 -164°; C6-C7-C8-C9 80°; C7-C8-C9-C10 -76°; hydrogen bond N11-H···O4 2.27 Å | 1.86
- 4: C1-S2-C5-C6 -66°; S2-C5-C6-C7 -176°; C5-C6-C7-C8 179°; C6-C7-C8-C9 176°; C7-C8-C9-C10 -69° | 2.26
- 5: C1-S2-C5-C6 68°; S2-C5-C6-C7 -178°; C5-C6-C7-C8 -180°; C6-C7-C8-C9 -57°; C7-C8-C9-C10 -50° | 2.27

## O=C(NCOc1cnnc(S)n1)[C@H]1CC[C@H]2OCCC[C@@H]21

- 1: O1-C2-N3-C4 4°; C2-N3-C4-O5 91°; N3-C4-O5-C6 69°; C4-O5-C6-C7 179°; N9-C10-S11-H26 1°; C15 on C16 equatorial; C13 on C21 equatorial | 0.00
- 2: O1-C2-N3-C4 6°; C2-N3-C4-O5 88°; N3-C4-O5-C6 -177°; C4-O5-C6-C7 179°; N9-C10-S11-H26 0°; C15 on C16 equatorial; C13 on C21 equatorial | 2.51
- 3: O1-C2-N3-C4 9°; C2-N3-C4-O5 82°; N3-C4-O5-C6 179°; C4-O5-C6-C7 178°; N9-C10-S11-H26 0°; C15 on C16 equatorial; C13 on C21 equatorial | 2.77
- 4: O1-C2-N3-C4 10°; C2-N3-C4-O5 114°; N3-C4-O5-C6 -75°; C4-O5-C6-C7 176°; N9-C10-S11-H26 -178°; C15 on C16 equatorial; C13 on C21 equatorial | 2.93
- 5: O1-C2-N3-C4 167°; C2-N3-C4-O5 -81°; N3-C4-O5-C6 -71°; C4-O5-C6-C7 -180°; N9-C10-S11-H26 179°; C15 on C16 equatorial; C13 on C21 equatorial | 3.99

## O=C(NCOc1cnnc(S)n1)[C@H]1CC[C@@H]2OCCC[C@H]21

- 1: O1-C2-N3-C4 -11°; C2-N3-C4-O5 -79°; N3-C4-O5-C6 -66°; C4-O5-C6-C7 176°; N9-C10-S11-H26 0°; C15 on C16 equatorial; C13 on C21 equatorial | 0.00
- 2: O1-C2-N3-C4 -12°; C2-N3-C4-O5 -78°; N3-C4-O5-C6 -66°; C4-O5-C6-C7 174°; N9-C10-S11-H26 177°; C15 on C16 equatorial; C13 on C21 equatorial | 1.24
- 3: O1-C2-N3-C4 -11°; C2-N3-C4-O5 -84°; N3-C4-O5-C6 177°; C4-O5-C6-C7 -178°; N9-C10-S11-H26 180°; C15 on C16 equatorial; C13 on C21 equatorial | 4.41
- 4: O1-C2-N3-C4 -10°; C2-N3-C4-O5 -85°; N3-C4-O5-C6 -66°; C4-O5-C6-C7 180°; N9-C10-S11-H26 177°; C15 on C16 equatorial; C13 on C21 equatorial | 4.70

## O=C(NCOc1cnnc(S)n1)[C@H]1CC[C@@H]2OCCC[C@@H]21

- 1: O1-C2-N3-C4 11°; C2-N3-C4-O5 80°; N3-C4-O5-C6 68°; C4-O5-C6-C7 -180°; N9-C10-S11-H26 -177°; C15 on C16 equatorial; C13 on C21 axial | 0.00
- 2: O1-C2-N3-C4 -10°; C2-N3-C4-O5 -120°; N3-C4-O5-C6 71°; C4-O5-C6-C7 -179°; N9-C10-S11-H26 0°; C15 on C16 equatorial; C13 on C21 axial | 1.99
- 3: O1-C2-N3-C4 174°; C2-N3-C4-O5 -73°; N3-C4-O5-C6 124°; C4-O5-C6-C7 -174°; N9-C10-S11-H26 1°; C15 on C16 equatorial; C13 on C21 axial | 2.09
- 4: O1-C2-N3-C4 165°; C2-N3-C4-O5 -83°; N3-C4-O5-C6 172°; C4-O5-C6-C7 -178°; N9-C10-S11-H26 0°; C15 on C16 equatorial; C13 on C21 axial | 2.67
- 5: O1-C2-N3-C4 -9°; C2-N3-C4-O5 -85°; N3-C4-O5-C6 175°; C4-O5-C6-C7 -179°; N9-C10-S11-H26 179°; C15 on C16 equatorial; C13 on C21 axial | 3.52

## COc1ccc(/C=C/[C@H](O)c2ccncc2)cc1

- 1: C1-O2-C3-C4 1°; C5-C6-C7-C8 -172°; C7-C8-C9-O10 -117°; C8-C9-O10-H27 49°; C8-C9-C11-C12 120° | 0.00
- 2: C1-O2-C3-C4 -180°; C5-C6-C7-C8 11°; C7-C8-C9-O10 -119°; C8-C9-O10-H27 50°; C8-C9-C11-C12 -64° | 0.02
- 3: C1-O2-C3-C4 180°; C5-C6-C7-C8 -4°; C7-C8-C9-O10 -121°; C8-C9-O10-H27 51°; C8-C9-C11-C12 119° | 0.05
- 4: C1-O2-C3-C4 1°; C5-C6-C7-C8 11°; C7-C8-C9-O10 -120°; C8-C9-O10-H27 50°; C8-C9-C11-C12 116° | 0.15
- 5: C1-O2-C3-C4 -1°; C5-C6-C7-C8 -13°; C7-C8-C9-O10 -120°; C8-C9-O10-H27 50°; C8-C9-C11-C12 117° | 0.29

## O=C(Nc1ccccc1)NC1CNC1

- 1: O1-C2-N3-C4 0°; C2-N3-C4-C5 -180°; O1-C2-N10-C11 179°; C2-N10-C11-C12 -50°; hydrogen bond N3-H···N13 1.91 Å | 0.00
- 2: O1-C2-N3-C4 0°; C2-N3-C4-C5 -170°; O1-C2-N10-C11 -12°; C2-N10-C11-C12 -176° | 1.49
- 3: O1-C2-N3-C4 -2°; C2-N3-C4-C5 -163°; O1-C2-N10-C11 -7°; C2-N10-C11-C12 -85° | 1.86
- 4: O1-C2-N3-C4 0°; C2-N3-C4-C5 -168°; O1-C2-N10-C11 -4°; C2-N10-C11-C12 56° | 2.22
- 5: O1-C2-N3-C4 0°; C2-N3-C4-C5 179°; O1-C2-N10-C11 163°; C2-N10-C11-C12 -168° | 2.55